# Geometry of OB(O)[C@@H]1C[C@H](F)C[C@@H]1C(F)F, C6H10BF3O2, calculated (gas phase, Å, at the energy minimum)

22
C6H10BF3O2
O -2.9789 0.3267 0.4695
B -1.7185 0.8488 0.4364
O -1.4340 2.1643 0.2033
C -0.5165 -0.1339 0.7229
C 0.7754 0.5157 1.2667
C 1.9480 -0.2635 0.6651
F 2.5958 0.5474 -0.2791
C 1.3352 -1.4494 -0.0573
C -0.0460 -0.9598 -0.4993
C 0.0311 -0.1371 -1.7628
F 0.5347 -0.8890 -2.7783
F -1.2335 0.2249 -2.1417
H -3.6815 0.9325 0.2322
H -2.1864 2.7154 -0.0140
H -0.8705 -0.8716 1.4475
H 0.8658 1.5560 0.9592
H 0.8013 0.4955 2.3549
H 2.7107 -0.5440 1.3879
H 1.9687 -1.8019 -0.8681
H 1.1999 -2.2638 0.6559
H -0.7274 -1.7828 -0.7159
H 0.6268 0.7696 -1.6849

Rotational constants (GHz): 1.172, 0.802, 0.607